# Isomers, calculated (isolated molecules, 298.15 K)

## C14H13FO (±0.011 eV)

isomer	relative enthalpy (eV)
C#CC[C@@H]1CC[C@H](c2ccc(F)cc2)C1=O	0.011
C#CC[C@@H]1CC[C@@H](c2ccc(F)cc2)C1=O	0.000

## C12H15NO (±0.01 eV)

isomer	relative enthalpy (eV)
C/N=C(/CCc1ccccc1)[C@@H]1CO1	0.023
C/N=C(\CCc1ccccc1)[C@@H]1CO1	0.000

## C5H8F2Si (±0.016 eV)

isomer	relative enthalpy (eV)
FC(F)[C@@H]1[C@H]2[C@@H]([SiH3])[C@@H]12	1.306
FC(F)/C=C/C=C/[SiH3]	0.000

## C9H8F3NO5S (±0.04 eV)

isomer	relative enthalpy (eV)
Cc1onc(C(=O)C(=O)CS(C)(=O)=O)c1C(F)(F)F	2.777
NC(=O)c1ccc(C(=O)O[C@@H](CO)OC(F)(F)F)s1	0.000